Calculated reaction energies (gas phase, 298.15 K, from a machine-learned potential, ±0.7 kcal/mol)

| reaction | heat of reaction (kcal/mol) | ΔG (kcal/mol) |
| --- | --- | --- |
| N#Cc1cncc(C=O)c1 + methane (C) -> hydrogen cyanide (C#N) + Cc1cncc(C=O)c1 | 5.4 | 4.4 |
| N#Cc1cncc(C=O)c1 + hydroxylamine (NO) -> N#Cc1cncc(C=NO)c1 + water (O) | -14.2 | -12.9 |
| N#Cc1cncc(C=O)c1 + chlorine (ClCl) -> N#Cc1cc(C=O)cnc1Cl + hydrogen chloride (Cl) | -28.5 | -28.0 |
| N#Cc1cncc(C=O)c1 + methylamine (CN) -> CN=Cc1cncc(C#N)c1 + water (O) | -7.3 | -6.1 |
| ONc1cnn[nH]1 + chlorine (ClCl) -> ONc1[nH]nnc1Cl + hydrogen chloride (Cl) | -26.5 | -26.1 |
| ONc1cnn[nH]1 + nitric acid (O[N+](=O)[O-]) -> O=[N+]([O-])c1nn[nH]c1NO + water (O) | -28.8 | -26.9 |
| CC(C)N1CCC(CO)C1 + chlorine (ClCl) -> CC(C)N1CC(Cl)C(CO)C1 + hydrogen chloride (Cl) | -28.7 | -28.1 |
| CC(C)N1CCC(CO)C1 + methane (C) -> ethane (CC) + CCN1CCC(CO)C1 | 4.7 | 3.6 |
| CC(C)N1CCC(CO)C1 -> CC(C)N1CCC(C=O)C1 + hydrogen ([H][H]) | 19.5 | 9.9 |
| CC(C)N1CCC(CO)C1 + chlorine (ClCl) -> CC(C)N1CCC(Cl)(CO)C1 + hydrogen chloride (Cl) | -31.6 | -31.2 |
| COC(=O)c1cccc(CCC(C)C)c1 + methane (C) -> CCC(C)C + COC(=O)c1cccc(C)c1 | 3.3 | -0.2 |
| COC(=O)c1cccc(CCC(C)C)c1 + chlorine (ClCl) -> COC(=O)c1cc(CCC(C)C)ccc1Cl + hydrogen chloride (Cl) | -24.2 | -23.6 |
| COC(=O)c1cccc(CCC(C)C)c1 + chlorine (ClCl) -> COC(=O)c1cccc(CC(Cl)C(C)C)c1 + hydrogen chloride (Cl) | -31.5 | -30.7 |
| COC(=O)c1cccc(CCC(C)C)c1 + nitric acid (O[N+](=O)[O-]) -> COC(=O)c1cc(CCC(C)C)ccc1[N+](=O)[O-] + water (O) | -24.3 | -22.7 |